Enthalpies of homolysis of C#Cc1ccc2nc(S)[nH]c2c1, calculated (gas phase, 298.15 K, from a machine-learned potential, ±0.5 kcal/mol):

| bond | radicals formed | enthalpy of homolysis (kcal/mol) |
| --- | --- | --- |
| C-C | [C]#C + Sc1nc2cc[c]cc2[nH]1 | 140.4 |
| C-S | C#Cc1ccc2n[c][nH]c2c1 + [SH] | 92.0 |
| C-H | [C]#Cc1ccc2nc(S)[nH]c2c1 + [H] | 128.6 |
| C-H | C#Cc1[c]cc2nc(S)[nH]c2c1 + [H] | 114.3 |
| C-H | C#Cc1c[c]c2nc(S)[nH]c2c1 + [H] | 114.9 |
| S-H | C#Cc1ccc2nc([S])[nH]c2c1 + [H] | 78.9 |
| N-H | C#Cc1ccc2c(c1)[N]C(S)=N2 + [H] | 93.1 |
| C-H | C#Cc1[c]c2[nH]c(S)nc2cc1 + [H] | 114.9 |